Calculated vibrations of CS[C@@H]1N[C@@H]1C(=O)O, C4H7NO2S (gas phase, harmonic)

Frequencies (harmonic, cm-1): 44, 61, 121, 157, 183, 245, 377, 387, 466, 604, 646, 704, 739, 770, 836, 894, 931, 980, 994, 1069, 1122, 1165, 1193, 1204, 1308, 1329, 1346, 1364, 1458, 1477, 1490, 1815, 3050, 3140, 3149, 3152, 3191, 3451, 3773
Zero-point energy: 301.4 kJ/mol
Entropy at 298.15 K (vibrations below 60 cm^-1 counted as 60): 391.3 J/(mol K)
Rotational constants (GHz): 3.395, 1.094, 1.002